**Conformers of CC(C)c1cc(/N=C/c2cnncn2)on1 (computed, isolated molecules, atoms numbered as in the SMILES, hydrogens last, machine-learned potential, ±0.1 kcal/mol)**

{"conformer": "1", "shape": "C1-C2-C4-C5 -61°; C5-C6-N7-C8 179°; N7-C8-C9-C10 -1°", "delta_e_kcal_per_mol": 0.00}
{"conformer": "2", "shape": "C1-C2-C4-C5 -118°; C5-C6-N7-C8 -180°; N7-C8-C9-C10 0°", "delta_e_kcal_per_mol": 1.11}